# Conformers (calculated, gas phase, atoms numbered as in the SMILES, hydrogens last, ±0.1 kcal/mol)

## CO[C@H]1CC[C@]23CCN[C@@]2(C#Cn2cnnc2)[C@H]([N+](=O)[O-])C[C@H]13

conformer: shape, energy above the lowest (kcal/mol)
1: C1-O2-C3-C4 76°; C10-C18-N19-O20 -81°, 0.00
2: C1-O2-C3-C4 172°; C10-C18-N19-O20 -82°, 0.27
3: C1-O2-C3-C4 76°; C10-C18-N19-O20 -89°, 0.32
4: C1-O2-C3-C4 168°; C10-C18-N19-O20 -89°, 0.53
5: C1-O2-C3-C4 169°; C10-C18-N19-O20 -111°, 0.55

## CO[C@H]1CC[C@@]23CCN[C@]2(C#Cn2cnnc2)[C@H]([N+](=O)[O-])C[C@@H]13

1: C1-O2-C3-C4 78°; C10-C18-N19-O20 -148°, 0.00
2: C1-O2-C3-C4 175°; C10-C18-N19-O20 -92°, 3.00
3: C1-O2-C3-C4 162°; C10-C18-N19-O20 -77°; hydrogen bond N9-H···O20 2.14 Å, 3.08
4: C1-O2-C3-C4 170°; C10-C18-N19-O20 -81°, 3.32
5: C1-O2-C3-C4 77°; C10-C18-N19-O20 -89°, 3.41

## CO[C@H]1CC[C@H]2[C@H]3CS[C@H]3CCN[C@H]2C1

1: C1-O2-C3-C4 77°, 0.00
2: C1-O2-C3-C4 171°, 0.26
3: C1-O2-C3-C4 70°, 2.13
4: C1-O2-C3-C4 166°, 2.43
5: C1-O2-C3-C4 80°, 2.65

## CO[C@H]1CC[C@H]2[C@H]3CS[C@@H]3CCN[C@H]2C1

1: C1-O2-C3-C4 156°; O2 on C3 axial; C7 on C6 equatorial; N13 on C14 axial, 0.00
2: C1-O2-C3-C4 67°, 2.35
3: C1-O2-C3-C4 63°, 2.73
4: C1-O2-C3-C4 80°, 3.54
5: C1-O2-C3-C4 173°, 3.56

## CO[C@H]1CC[C@H]2[C@@H](CCS[C@@H]2C(C)(C)C)CN1

1: C1-O2-C3-C4 169°; S10-C11-C12-C13 175°, 0.00
2: C1-O2-C3-C4 68°; S10-C11-C12-C13 174°, 0.94
3: C1-O2-C3-C4 166°; S10-C11-C12-C13 62°, 1.48
4: C1-O2-C3-C4 173°; S10-C11-C12-C13 48°, 1.91
5: C1-O2-C3-C4 -75°; S10-C11-C12-C13 174°, 2.81

## CO[C@H]1CC[C@@H]2[C@H](CCS[C@@H]2C(C)(C)C)CN1

1: C1-O2-C3-C4 170°; S10-C11-C12-C13 70°, 0.00
2: C1-O2-C3-C4 169°; S10-C11-C12-C13 -49°, 1.41
3: C1-O2-C3-C4 70°; S10-C11-C12-C13 70°, 1.50
4: C1-O2-C3-C4 -55°; S10-C11-C12-C13 -50°, 2.24
5: C1-O2-C3-C4 82°; S10-C11-C12-C13 70°, 2.54